## Conformers, computed (gas phase, atoms numbered as in the SMILES, hydrogens last, machine-learned potential, ±0.004 eV)

### C#CC/C=C\S(C)(=O)=O

conformer: shape | energy above the lowest (eV)
- 1: C2-C3-C4-C5 110°; C4-C5-S6-C7 -77° | 0.000
- 2: C2-C3-C4-C5 -137°; C4-C5-S6-C7 -93° | 0.042
- 3: C2-C3-C4-C5 143°; C4-C5-S6-C7 -176° | 0.085

### C#CC/C=C/[S@](C)=O

- 1: C2-C3-C4-C5 1°; C4-C5-S6-C7 118° | 0.000
- 2: C2-C3-C4-C5 122°; C4-C5-S6-C7 116° | 0.065
- 3: C2-C3-C4-C5 -122°; C4-C5-S6-C7 119° | 0.070
- 4: C2-C3-C4-C5 -1°; C4-C5-S6-C7 -123° | 0.087

### C#CC/C=C/SC

- 1: C2-C3-C4-C5 0°; C4-C5-S6-C7 180° | 0.000
- 2: C2-C3-C4-C5 -127°; C4-C5-S6-C7 -143° | 0.018
- 3: C2-C3-C4-C5 -123°; C4-C5-S6-C7 -141° | 0.019

### C#CC/C=C\c1ccccc1

- 1: C2-C3-C4-C5 -104°; C4-C5-C6-C7 -141° | 0.000
- 2: C2-C3-C4-C5 -140°; C4-C5-C6-C7 -40° | 0.024